Enthalpies of isomers (computed, isolated molecules, 298.15 K, from a machine-learned potential, ±0.3 kcal/mol)

C15H17ClF2N6

| isomer | relative enthalpy (kcal/mol) |
| --- | --- |
| C[C@H](Nc1ccc2c(c1)[C@@H](Cl)CN(C(F)F)CN2)c1cnncn1 | 0.0 |
| C[C@H](Nc1ccc2c(c1)[C@H](Cl)CN(C(F)F)CN2)c1cnncn1 | 0.1 |

C14H12N6O

| isomer | relative enthalpy (kcal/mol) |
| --- | --- |
| C(=N/c1ccncc1)/OCCc1cncc2ncnnc12 | 4.7 |
| C(=N\c1ccncc1)/OCCc1cncc2ncnnc12 | 0.0 |

C11H12N2

| isomer | relative enthalpy (kcal/mol) |
| --- | --- |
| CC#CC/C(=N\C)c1ccncc1 | 0.0 |
| CC#CC/C(=N/C)c1ccncc1 | 1.1 |